Vibrations, computed (gas phase, harmonic):

COC[C@@H](NC(C)=O)c1cccc(O[C@@H]2[C@H](F)[C@H]2Cl)c1F, C14H16ClF2NO3:

Frequencies (harmonic, cm-1): 18, 22, 29, 42, 53, 54, 58, 76, 86, 103, 126, 148, 185, 205, 226, 234, 237, 248, 266, 289, 304, 335, 344, 349, 414, 470, 490, 496, 533, 547, 568, 604, 628, 634, 676, 698, 742, 765, 798, 832, 836, 869, 898, 911, 928, 959, 980, 994, 1001, 1027, 1050, 1060, 1062, 1075, 1107, 1118, 1138, 1161, 1180, 1182, 1189, 1207, 1223, 1226, 1236, 1258, 1271, 1274, 1296, 1318, 1329, 1334, 1370, 1389, 1407, 1416, 1481, 1482, 1484, 1494, 1501, 1510, 1512, 1525, 1527, 1541, 1637, 1670, 1750, 2997, 3003, 3054, 3057, 3062, 3090, 3140, 3141, 3144, 3148, 3194, 3196, 3203, 3209, 3216, 3645
Zero-point energy: 7.800 eV
Entropy at 298.15 K (vibrations below 60 cm^-1 counted as 60): 652.3 J/(mol K)
Rotational constants (GHz): 0.496, 0.124, 0.118

COC[C@@](NN)(OC)c1c[nH]cn1, C7H14N4O2:

Frequencies (harmonic, cm-1): 55, 68, 92, 110, 128, 151, 163, 183, 208, 245, 286, 303, 326, 359, 397, 421, 452, 500, 542, 628, 666, 697, 738, 801, 841, 846, 859, 945, 950, 965, 969, 1071, 1089, 1105, 1110, 1138, 1169, 1184, 1186, 1192, 1199, 1231, 1233, 1254, 1317, 1327, 1348, 1359, 1407, 1469, 1473, 1480, 1493, 1496, 1501, 1512, 1523, 1526, 1532, 1598, 1686, 3010, 3023, 3026, 3092, 3097, 3111, 3138, 3140, 3264, 3302, 3458, 3552, 3566, 3678
Zero-point energy: 6.234 eV
Entropy at 298.15 K (vibrations below 60 cm^-1 counted as 60): 481.4 J/(mol K)
Rotational constants (GHz): 1.027, 0.708, 0.537

COC[C@@H](Nc1ccccc1)c1nnc(C(F)F)c2nnoc12, C14H13F2N5O2:

Frequencies (harmonic, cm-1): 22, 29, 38, 46, 52, 66, 90, 103, 125, 141, 161, 193, 203, 209, 216, 254, 283, 309, 314, 365, 408, 414, 447, 489, 509, 530, 534, 578, 600, 614, 617, 630, 655, 662, 671, 690, 704, 744, 766, 822, 828, 835, 871, 897, 938, 971, 977, 995, 1010, 1016, 1047, 1053, 1066, 1100, 1109, 1111, 1135, 1164, 1172, 1183, 1191, 1204, 1206, 1228, 1259, 1285, 1292, 1308, 1330, 1340, 1349, 1365, 1386, 1391, 1414, 1425, 1471, 1477, 1482, 1499, 1502, 1510, 1524, 1531, 1544, 1612, 1640, 1651, 1657, 3000, 3007, 3049, 3067, 3076, 3136, 3150, 3172, 3183, 3193, 3200, 3212, 3575
Zero-point energy: 7.307 eV
Entropy at 298.15 K (vibrations below 60 cm^-1 counted as 60): 616.3 J/(mol K)
Rotational constants (GHz): 0.328, 0.210, 0.163

COC[C@@H](c1ncc(NO)nn1)[C@@H](C)c1nc(Cl)co1, C11H14ClN5O3:

Frequencies (harmonic, cm-1): 21, 32, 41, 45, 51, 76, 103, 106, 119, 145, 155, 206, 219, 232, 250, 277, 295, 315, 329, 352, 362, 395, 408, 424, 473, 491, 526, 550, 616, 640, 644, 661, 744, 748, 758, 776, 821, 847, 902, 910, 948, 954, 972, 980, 1045, 1049, 1061, 1074, 1096, 1101, 1130, 1135, 1160, 1176, 1184, 1193, 1216, 1231, 1247, 1265, 1290, 1300, 1314, 1339, 1376, 1384, 1402, 1408, 1416, 1420, 1446, 1476, 1482, 1500, 1503, 1509, 1516, 1538, 1579, 1592, 1609, 1618, 2995, 3003, 3041, 3046, 3055, 3062, 3098, 3122, 3133, 3142, 3203, 3314, 3519, 3820
Zero-point energy: 7.120 eV
Entropy at 298.15 K (vibrations below 60 cm^-1 counted as 60): 605.1 J/(mol K)
Rotational constants (GHz): 0.314, 0.250, 0.158